Calculated positions (pm), a molecule relaxed and distorted. Atoms in the order of the SMILES, hydrogens last

**C=C(C)/C=C\c1ccc(OC)cc1**

342 zJ higher:
C1: at (365.6, 186.3, 152.4)
C2: at (244.9, 117.2, 134.7)
C3: at (115.9, 181.3, 112.3)
C4: at (255.3, -28.8, 128.7)
C5: at (163.9, -115.0, 96.2)
C6: at (34.2, -111.3, 39.8)
C7: at (27.0, -43.5, -76.0)
C8: at (-105.2, -40.4, -149.0)
C9: at (-215.3, -88.5, -99.5)
O10: at (-341.8, -90.2, -141.2)
C11: at (-353.6, -20.7, -262.0)
C12: at (-203.9, -154.7, 33.4)
C13: at (-82.8, -171.9, 92.1)
H14: at (458.5, 141.4, 167.5)
H15: at (351.4, 299.0, 151.3)
H16: at (119.4, 291.2, 141.3)
H17: at (29.5, 142.3, 183.6)
H18: at (73.8, 179.6, 17.4)
H19: at (349.1, -64.8, 166.2)
H20: at (191.2, -225.2, 122.3)
H21: at (112.6, 1.0, -128.2)
H22: at (-109.4, 13.7, -248.0)
H23: at (-466.5, -25.0, -293.7)
H24: at (-319.8, 84.0, -261.1)
H25: at (-283.7, -70.8, -351.2)
H26: at (-290.5, -196.4, 78.3)
H27: at (-72.2, -211.9, 197.2)

Relaxed:
C1: at (354.2, 191.7, 150.6)
C2: at (243.0, 119.1, 130.7)
C3: at (110.0, 187.2, 114.6)
C4: at (254.7, -27.1, 134.2)
C5: at (165.7, -122.5, 101.7)
C6: at (34.2, -107.9, 36.6)
C7: at (20.3, -44.7, -86.4)
C8: at (-103.5, -34.7, -150.0)
C9: at (-216.1, -89.5, -89.5)
O10: at (-341.4, -85.6, -141.9)
C11: at (-356.6, -20.5, -266.5)
C12: at (-203.6, -155.3, 33.1)
C13: at (-80.1, -165.1, 94.2)
H14: at (450.3, 144.1, 164.8)
H15: at (351.1, 299.7, 152.8)
H16: at (118.1, 291.4, 145.0)
H17: at (33.6, 138.6, 175.1)
H18: at (74.9, 184.5, 11.6)
H19: at (349.5, -62.1, 173.7)
H20: at (194.9, -224.7, 123.6)
H21: at (107.9, -3.3, -134.6)
H22: at (-110.0, 14.9, -245.5)
H23: at (-462.0, -27.6, -291.2)
H24: at (-327.8, 84.5, -260.0)
H25: at (-297.6, -69.6, -344.1)
H26: at (-292.1, -198.3, 77.9)
H27: at (-71.6, -216.9, 188.9)